Computed torsional energies of FC(F)c1ccc(-c2cccs2)o1 (gas phase, the rest relaxed at each angle, atoms numbered as in the SMILES, hydrogens last, ±0.4 kJ/mol)

C6-C7-C8-C9 angle (degrees): relative energy (kJ/mol)
- -150: 2.0
- -120: 8.6
- -90: 13.0
- -60: 8.3
- -30: 2.5
- 0: 1.1
- 30: 2.5
- 60: 8.3
- 90: 13.0
- 120: 8.6
- 150: 2.0
- 180: 0.0